Vibrations, calculated (gas phase, harmonic)

NS(=O)(=O)[C@H]1C[C@@H]1CCO, C5H11NO3S:

Harmonic vibrations (cm^-1): 58, 93, 108, 149, 184, 196, 257, 293, 344, 379, 402, 441, 501, 515, 530, 576, 621, 746, 800, 859, 898, 916, 924, 968, 997, 1060, 1079, 1084, 1098, 1102, 1140, 1158, 1178, 1230, 1247, 1269, 1320, 1356, 1390, 1408, 1425, 1441, 1482, 1496, 1513, 1592, 3015, 3032, 3081, 3098, 3149, 3154, 3201, 3247, 3542, 3656, 3769
Zero-point energy: 108.3 kcal/mol
Entropy at 298.15 K (vibrations below 60 cm^-1 counted as 60): 425.3 J/(mol K)
Rotational constants (GHz): 1.945, 0.850, 0.696

NS(=O)(=O)[C@H]1C[C@@]2(/C=N\O)CC[C@H]2O1, C7H12N2O4S:

Harmonic vibrations (cm^-1): 46, 58, 74, 108, 143, 156, 209, 232, 257, 299, 325, 349, 374, 410, 436, 447, 513, 551, 564, 593, 626, 635, 690, 730, 789, 810, 821, 875, 885, 910, 922, 936, 958, 969, 1020, 1041, 1091, 1105, 1117, 1139, 1165, 1195, 1209, 1228, 1247, 1256, 1274, 1281, 1322, 1332, 1333, 1344, 1374, 1382, 1415, 1486, 1488, 1506, 1595, 1701, 3066, 3079, 3081, 3090, 3112, 3126, 3146, 3158, 3169, 3530, 3646, 3841
Zero-point energy: 129.2 kcal/mol
Entropy at 298.15 K (vibrations below 60 cm^-1 counted as 60): 478.8 J/(mol K)
Rotational constants (GHz): 1.138, 0.469, 0.408

NS(=O)(=O)[C@H]1C[C@]2(/C=N\c3ncon3)CCC[C@@H]12, C10H14N4O3S:

Harmonic vibrations (cm^-1): 32, 59, 74, 91, 113, 128, 151, 185, 203, 252, 263, 280, 300, 322, 374, 396, 421, 464, 489, 526, 562, 574, 610, 623, 645, 652, 666, 698, 740, 772, 786, 821, 859, 867, 895, 903, 917, 917, 942, 951, 964, 970, 1004, 1009, 1041, 1057, 1077, 1097, 1124, 1148, 1167, 1178, 1184, 1188, 1220, 1236, 1250, 1254, 1270, 1300, 1304, 1308, 1323, 1348, 1357, 1399, 1427, 1438, 1487, 1495, 1509, 1511, 1532, 1594, 1606, 1728, 2995, 3061, 3073, 3088, 3089, 3110, 3123, 3125, 3141, 3157, 3178, 3271, 3478, 3625
Zero-point energy: 158.9 kcal/mol
Entropy at 298.15 K (vibrations below 60 cm^-1 counted as 60): 522.4 J/(mol K)
Rotational constants (GHz): 0.556, 0.376, 0.263

NS(=O)(=O)[C@H]1C[C@@]2(/C=N/c3ncon3)CCC[C@H]12, C10H14N4O3S:

Harmonic vibrations (cm^-1): 25, 39, 44, 71, 102, 110, 122, 179, 184, 200, 246, 266, 295, 314, 353, 386, 395, 426, 480, 503, 535, 552, 573, 615, 622, 637, 657, 746, 767, 793, 800, 828, 861, 887, 908, 914, 930, 936, 949, 972, 978, 990, 1003, 1013, 1044, 1058, 1069, 1088, 1127, 1149, 1155, 1174, 1185, 1190, 1231, 1239, 1250, 1258, 1274, 1298, 1307, 1311, 1322, 1347, 1365, 1399, 1405, 1448, 1479, 1494, 1508, 1522, 1529, 1592, 1605, 1682, 3022, 3062, 3067, 3074, 3078, 3092, 3107, 3121, 3132, 3134, 3176, 3272, 3540, 3655
Zero-point energy: 158.5 kcal/mol
Entropy at 298.15 K (vibrations below 60 cm^-1 counted as 60): 538.8 J/(mol K)
Rotational constants (GHz): 0.628, 0.222, 0.185

NS(=O)(=O)[C@H]1C[C@]2(S(N)(=O)=O)OCCCN[C@H]2N1, C7H16N4O5S2:

Harmonic vibrations (cm^-1): 38, 64, 90, 94, 119, 152, 162, 206, 209, 221, 236, 266, 276, 284, 308, 325, 338, 358, 390, 420, 443, 460, 470, 477, 490, 526, 536, 566, 580, 598, 618, 658, 696, 724, 772, 815, 817, 846, 883, 890, 917, 935, 974, 982, 1008, 1039, 1074, 1080, 1089, 1116, 1120, 1131, 1151, 1172, 1176, 1184, 1193, 1230, 1238, 1258, 1290, 1306, 1310, 1326, 1343, 1372, 1392, 1397, 1400, 1413, 1418, 1420, 1431, 1472, 1488, 1493, 1520, 1535, 1598, 1611, 2933, 3007, 3023, 3028, 3038, 3088, 3102, 3112, 3118, 3140, 3522, 3534, 3544, 3550, 3617, 3649
Zero-point energy: 171.6 kcal/mol
Entropy at 298.15 K (vibrations below 60 cm^-1 counted as 60): 546.4 J/(mol K)
Rotational constants (GHz): 0.647, 0.273, 0.239

NS(=O)(=O)[C@H]1C[C@]2(S(N)(=O)=O)OCCCN[C@@H]2N1, C7H16N4O5S2:

Harmonic vibrations (cm^-1): 44, 59, 78, 97, 105, 160, 174, 197, 219, 223, 248, 263, 272, 291, 294, 312, 319, 354, 369, 414, 417, 463, 473, 488, 507, 516, 531, 567, 597, 602, 630, 648, 723, 730, 779, 807, 823, 862, 885, 904, 915, 922, 951, 968, 997, 1017, 1058, 1070, 1080, 1090, 1114, 1143, 1151, 1161, 1170, 1193, 1194, 1208, 1231, 1257, 1281, 1292, 1302, 1329, 1336, 1355, 1384, 1395, 1401, 1405, 1416, 1426, 1450, 1474, 1497, 1499, 1517, 1523, 1593, 1615, 3013, 3028, 3039, 3071, 3075, 3083, 3091, 3094, 3137, 3146, 3493, 3502, 3540, 3552, 3616, 3654
Zero-point energy: 171.5 kcal/mol
Entropy at 298.15 K (vibrations below 60 cm^-1 counted as 60): 549.3 J/(mol K)
Rotational constants (GHz): 0.586, 0.287, 0.230